Tautomeric equilibria, computed (isolated molecules, 298.15 K, from a machine-learned potential, ±3 kJ/mol):

| tautomer A | tautomer B | ΔH (A to B) (kJ/mol) | ΔG (A to B) (kJ/mol) | B at equilibrium (%) |
| --- | --- | --- | --- | --- |
| N#CC(NC(=O)c1ccccc1)=[N+]([O-])O | N#CC(NC(=O)c1ccccc1)[N+](=O)[O-] | -39.4 | -38.8 | >99 |
| N#CC(N=C(O)c1ccccc1)[N+](=O)[O-] | N#CC(NC(=O)c1ccccc1)[N+](=O)[O-] | -52.3 | -55.1 | >99 |
| N#CC(N=C(O)c1ccccc1)=[N+]([O-])O | N#CC(NC(=O)c1ccccc1)[N+](=O)[O-] | -53.8 | -56.8 | >99 |
| N#CC(N=C(O)c1ccccc1)c1ccccc1 | N#CC(NC(=O)c1ccccc1)c1ccccc1 | -57.0 | -57.7 | >99 |
| N#CC(O)N=C(O)c1ccccc1 | N#CC(O)NC(=O)c1ccccc1 | -52.5 | -53.1 | >99 |
| N#CCN=C(O)c1ccccc1 | N#CCNC(=O)c1ccccc1 | -52.4 | -54.2 | >99 |
| N=C(O)C(Br)NC(=O)c1ccccc1 | NC(=O)C(Br)NC(=O)c1ccccc1 | -61.4 | -62.1 | >99 |
| NC(O)=C(Br)N=C(O)c1ccccc1 | NC(=O)C(Br)NC(=O)c1ccccc1 | -121.1 | -123.3 | >99 |
| N=C(O)C(Br)N=C(O)c1ccccc1 | NC(=O)C(Br)NC(=O)c1ccccc1 | -103.8 | -106.2 | >99 |
| NC(O)=C(Br)NC(=O)c1ccccc1 | NC(=O)C(Br)NC(=O)c1ccccc1 | -89.2 | -92.7 | >99 |
| N=C(O)C(C=O)NC(=O)c1ccccc1 | NC(=O)C(C=O)NC(=O)c1ccccc1 | -55.0 | -57.0 | >99 |
| NC(=O)C(=CO)NC(=O)c1ccccc1 | NC(=O)C(C=O)NC(=O)c1ccccc1 | 0.7 | -2.3 | 72 |
| NC(=O)C(C=O)N=C(O)c1ccccc1 | NC(=O)C(C=O)NC(=O)c1ccccc1 | -49.0 | -51.8 | >99 |
| NC(O)=C(C=O)NC(=O)c1ccccc1 | NC(=O)C(C=O)NC(=O)c1ccccc1 | -27.5 | -32.2 | >99 |